**Calculated proton affinities (isolated molecules, 298.15 K, ±0.02 eV)**

**CCc1nnsn1**

ion formed,atom,proton affinity (eV)
CCc1nsn[nH+]1,N,8.763
CCc1n[nH+]sn1,N,8.379
CCc1nns[nH+]1,N,8.313

**C=CC(C)OC(C)=O**

ion formed,atom,proton affinity (eV)
C=CC(C)OC(C)=[OH+],O,8.759
C=CC(C)[OH+]C(C)=O,O,8.010